Enthalpies of isomers of C12H12F3NO2 (calculated, isolated molecules, 298.15 K, ±3 kJ/mol):

| isomer | enthalpy above the lowest of these (kJ/mol) |
| --- | --- |
| CN(C)C(=O)CC(=O)c1ccc(C(F)(F)F)cc1 | 0.0 |
| Nc1ccc([C@H]2CC[C@H](OC(F)(F)F)C2=O)cc1 | 15.4 |
| C=CC[C@H](Nc1ccc(C(F)(F)F)cc1)C(=O)O | 15.7 |
| O=C(O)N(c1ccc(C(F)(F)F)cc1)C1CCC1 | 17.4 |
| C=CCN[C@H](C(=O)O)c1ccc(C(F)(F)F)cc1 | 43.2 |
| COC[C@H]1NC(=O)[C@@H]1c1ccc(C(F)(F)F)cc1 | 84.6 |